Relaxed molecules: calculated positions (Å); atoms in no particular order

Positions:
F1 -2.72 1.56 3.45
C2 -1.03 1.98 1.88
H3 1.87 -1.69 0.48
C4 0.13 0.40 0.26
H5 2.33 -1.74 -2.99
F6 -1.90 -0.16 2.45
C7 -2.21 1.14 2.28
F8 -3.20 1.19 1.39
H9 0.37 0.82 -1.77
C10 1.43 -2.09 -0.43
H11 2.11 -2.81 -0.87
C12 0.55 0.09 -0.99
H13 -1.34 3.02 1.91
H14 1.20 -0.43 -3.37
H15 0.49 -2.59 -0.17
H16 0.59 -2.07 -3.10
C17 1.33 -1.34 -2.79
N18 1.20 -1.02 -1.38
H19 0.22 -0.29 1.09
H20 -0.25 1.81 2.62
C21 -0.52 1.68 0.47
O22 -0.66 2.53 -0.39

SMILES: CN(C)/C=C/C(=O)CC(F)(F)F

---

Positions:
H1 1.59 -1.74 0.12
C2 -0.52 1.89 -0.19
O3 0.98 0.68 1.24
H4 -0.31 1.98 -1.26
C5 -0.18 -0.67 -0.34
H6 -0.98 -3.31 -0.46
H7 0.30 -1.98 1.26
H8 0.98 3.31 0.45
Cl9 -0.93 4.56 -0.09
H10 -0.32 3.06 1.61
C11 0.52 -1.89 0.19
C12 0.09 -3.13 -0.56
H13 -1.60 1.74 -0.12
H14 0.33 -3.07 -1.61
C15 -0.08 3.13 0.56
O16 -0.98 -0.68 -1.25
Cl17 0.92 -4.56 0.10
C18 0.18 0.67 0.34

SMILES: O=C(CCCl)C(=O)CCCl

---

Positions:
H1 -3.43 -1.31 -0.25
H2 3.19 2.05 0.54
F3 3.87 0.24 -0.02
C4 -2.78 -2.12 -0.59
C5 -0.90 0.74 -1.46
H6 2.91 1.60 -1.16
C7 1.56 0.68 0.24
H8 1.32 -0.12 -0.48
H9 -0.81 1.41 -2.30
H10 -1.00 0.69 0.69
H11 -0.70 -2.48 -0.98
H12 -1.27 2.27 -0.03
H13 -2.88 -2.95 0.10
H14 -0.98 -1.33 0.30
C15 -0.69 1.36 -0.11
C16 2.92 1.24 -0.13
C17 1.56 0.11 1.63
H18 0.37 1.58 2.55
H19 -3.15 -2.44 -1.57
H20 0.98 0.21 3.65
H21 2.13 -0.81 1.75
H22 -1.32 -0.85 -2.73
C23 0.94 0.66 2.67
C24 -1.33 -1.64 -0.68
C25 -1.17 -0.55 -1.70
O26 0.67 1.76 0.08

SMILES: C=C[C@H](CF)OC/C=C\CC

---

Positions:
F1 -3.39 0.67 2.79
H2 -1.02 -2.28 2.12
C3 1.03 0.60 -0.55
H4 0.52 -2.91 -0.35
H5 2.71 1.96 -2.21
H6 -0.28 1.98 -1.49
C7 0.26 -1.14 0.85
C8 1.43 3.30 -3.18
H9 1.23 -3.01 1.27
C10 0.66 1.48 -1.72
F11 -3.15 -1.44 3.18
C12 -1.11 -1.52 1.35
H13 -1.71 -1.90 0.53
H14 2.02 -2.04 0.03
F15 -3.79 -0.78 1.24
C16 1.06 -2.35 0.42
C17 -2.98 -0.48 2.26
H18 0.79 -0.58 1.62
H19 1.94 3.12 -1.16
O20 2.06 0.68 0.07
H21 0.46 0.83 -2.58
O22 -1.71 -0.34 1.89
C23 1.77 2.48 -2.02
N24 1.15 3.94 -4.10
O25 0.04 -0.27 -0.28

SMILES: C[C@H](COC(F)(F)F)OC(=O)CCC#N